# Computed reaction enthalpies from bond strengths (gas phase, 298.15 K, bond dissociation enthalpies in kcal/mol, ±0.5 kcal/mol)

C#CCCC(=O)C=CO + ClCl → Cl + C#CCC(Cl)C(=O)C=CO; broken H-C in C#CCCC(=O)C=CO 92.5, Cl-Cl in ClCl 57.8; formed H-Cl in Cl 103.0, C-Cl in C#CCC(Cl)C(=O)C=CO 73.6; ΔH 150.3 - 176.6 = -26.3 kcal/mol